## Tautomeric equilibria (calculated, isolated molecules, 298.15 K, machine-learned potential, ±1.7 kJ/mol)

tautomer A: tautomer B | ΔH (A to B) (kJ/mol) | ΔG (A to B) (kJ/mol) | B at equilibrium (%)
OC(C=S)NCC1CC1: O=C(CS)NCC1CC1 | -124 | -127 | >99
OC(CS)=NCC1CC1: O=C(CS)NCC1CC1 | -62 | -63 | >99
OC(=CS)NCC1CC1: O=C(CS)NCC1CC1 | -85 | -86 | >99
OCCCNC(O)=CS: O=C(CS)NCCCO | -95 | -93 | >99
OCCCNC(O)C=S: O=C(CS)NCCCO | -135 | -133 | >99
OCCCN=C(O)CS: O=C(CS)NCCCO | -68 | -65 | >99
OCCN=C(O)CS: O=C(CS)NCCO | -59 | -58 | >99
OCCNC(O)=CS: O=C(CS)NCCO | -91 | -90 | >99
OCCNC(O)C=S: O=C(CS)NCCO | -130 | -128 | >99
OC(CS)=NCCl: O=C(CS)NCCl | -61 | -62 | >99
OC(C=S)NCCl: O=C(CS)NCCl | -120 | -121 | >99
OC(=CS)NCCl: O=C(CS)NCCl | -72 | -74 | >99
OC(C=S)NC[SiH3]: O=C(CS)NC[SiH3] | -123 | -124 | >99
OC(=CS)NC[SiH3]: O=C(CS)NC[SiH3] | -83 | -85 | >99
OC(CS)=NC[SiH3]: O=C(CS)NC[SiH3] | -52 | -54 | >99
O=C(C=[N+]([O-])O)NCF: O=C(C[N+](=O)[O-])NCF | -30 | -31 | >99
O=[N+]([O-])C=C(O)NCF: O=C(C[N+](=O)[O-])NCF | -35 | -39 | >99
[O-][N+](O)=C=C(O)NCF: O=C(C[N+](=O)[O-])NCF | -228 | -229 | >99
O=[N+]([O-])CC(O)=NCF: O=C(C[N+](=O)[O-])NCF | -55 | -55 | >99